# Calculated enthalpies of isomers of C12H21NO4S (gas phase, 298.15 K, from a machine-learned potential, ±1.2 kJ/mol)

isomer: ΔH relative to the lowest isomer listed (kJ/mol)
- CC(=O)N1C[C@H](S(=O)(=O)C2CCCC2)CO[C@@H]1C: 0
- CC(=O)N1C[C@H](S(=O)(=O)C2CCCC2)CO[C@H]1C: 6